# Isomers (calculated, gas phase, 298.15 K)

## C3H6F2Si (±0.16 kcal/mol)

{"isomer": "FC(F)/C=C/[SiH3]", "delta_h_relative_to_the_lowest_isomer_listed_kcal_per_mol": 0.0}
{"isomer": "FC(F)/C=C\\[SiH3]", "delta_h_relative_to_the_lowest_isomer_listed_kcal_per_mol": 1.8}

## C10H13NO2 (±0.6 kcal/mol)

{"isomer": "NC[C@H](Cc1ccccc1)C(=O)O", "delta_h_relative_to_the_lowest_isomer_listed_kcal_per_mol": 0.0}
{"isomer": "NCc1cccc(CCC(=O)O)c1", "delta_h_relative_to_the_lowest_isomer_listed_kcal_per_mol": 0.5}
{"isomer": "NC(=O)[C@H]1CC[C@H](c2ccco2)C1", "delta_h_relative_to_the_lowest_isomer_listed_kcal_per_mol": 13.8}
{"isomer": "COCC(=O)Nc1cccc(C)c1", "delta_h_relative_to_the_lowest_isomer_listed_kcal_per_mol": 14.4}
{"isomer": "CN(C)CC(=O)Oc1ccccc1", "delta_h_relative_to_the_lowest_isomer_listed_kcal_per_mol": 25.4}
{"isomer": "CC(=O)COc1cccc(CN)c1", "delta_h_relative_to_the_lowest_isomer_listed_kcal_per_mol": 27.7}
{"isomer": "NC[C@H](CC=O)Oc1ccccc1", "delta_h_relative_to_the_lowest_isomer_listed_kcal_per_mol": 32.6}
{"isomer": "C=C/C=C(\\NC(C)=O)C(=O)C(=C)C", "delta_h_relative_to_the_lowest_isomer_listed_kcal_per_mol": 37.7}
{"isomer": "Cc1ccc(C/C(CO)=N\\O)cc1", "delta_h_relative_to_the_lowest_isomer_listed_kcal_per_mol": 50.2}
{"isomer": "CCC/C(=N\\O)Oc1ccccc1", "delta_h_relative_to_the_lowest_isomer_listed_kcal_per_mol": 55.7}
{"isomer": "CC(C)(C)c1ccc([N+](=O)[O-])cc1", "delta_h_relative_to_the_lowest_isomer_listed_kcal_per_mol": 69.5}
{"isomer": "C[C@H](CC[N+](=O)[O-])c1ccccc1", "delta_h_relative_to_the_lowest_isomer_listed_kcal_per_mol": 70.1}

## C8H12F3NS (±0.2 kcal/mol)

{"isomer": "FC(F)(F)[C@H]1C[C@@H]2CCCS[C@@H]2N1", "delta_h_relative_to_the_lowest_isomer_listed_kcal_per_mol": 0.0}
{"isomer": "FC(F)(F)[C@H]1C[C@@H]2CCCS[C@H]2N1", "delta_h_relative_to_the_lowest_isomer_listed_kcal_per_mol": 1.8}
{"isomer": "FC(F)(F)[C@H]1C[C@H]2CCCS[C@@H]2N1", "delta_h_relative_to_the_lowest_isomer_listed_kcal_per_mol": 2.1}
{"isomer": "FC(F)(F)[C@H]1C[C@H]2CCCS[C@H]2N1", "delta_h_relative_to_the_lowest_isomer_listed_kcal_per_mol": 2.7}

## C14H24O4S (±0.3 kcal/mol)

{"isomer": "CC(C)[C@]12CSCC[C@H]1C[C@H](C(=O)O)[C@H](CO)CO2", "delta_h_relative_to_the_lowest_isomer_listed_kcal_per_mol": 0.0}
{"isomer": "CC(C)[C@]12CSCC[C@H]1C[C@@H](C(=O)O)[C@H](CO)CO2", "delta_h_relative_to_the_lowest_isomer_listed_kcal_per_mol": 0.4}
{"isomer": "CC(C)[C@]12CSCC[C@H]1C[C@H](C(=O)O)[C@@H](CO)CO2", "delta_h_relative_to_the_lowest_isomer_listed_kcal_per_mol": 1.2}
{"isomer": "CC(C)[C@]12CSCC[C@H]1C[C@@H](C(=O)O)[C@@H](CO)CO2", "delta_h_relative_to_the_lowest_isomer_listed_kcal_per_mol": 3.8}

## C4H5F6NO2 (±0.6 kcal/mol)

{"isomer": "N[C@](O)(CC(F)(F)F)OC(F)(F)F", "delta_h_relative_to_the_lowest_isomer_listed_kcal_per_mol": 0.0}
{"isomer": "N[C@H](COC(F)(F)F)OC(F)(F)F", "delta_h_relative_to_the_lowest_isomer_listed_kcal_per_mol": 7.4}

## C16H17NOS (±0.8 kcal/mol)

{"isomer": "O=C(N[C@]12CCC[C@H]1CC2)c1csc2ccccc12", "delta_h_relative_to_the_lowest_isomer_listed_kcal_per_mol": 0.0}
{"isomer": "c1cc2cc(C[C@H]3C[C@@H]4COC[C@@H]4S3)ccc2cn1", "delta_h_relative_to_the_lowest_isomer_listed_kcal_per_mol": 5.9}

## C18H18 (±0.8 kcal/mol)

{"isomer": "C1=C[C@H](c2ccccc2)[C@@H](c2ccccc2)CC1", "delta_h_relative_to_the_lowest_isomer_listed_kcal_per_mol": 0.0}
{"isomer": "C1=C(Cc2ccccc2)C[C@H]1Cc1ccccc1", "delta_h_relative_to_the_lowest_isomer_listed_kcal_per_mol": 24.6}

## C17H18N2O2S (±0.9 kcal/mol)

{"isomer": "O=C(O[C@H]1CCC[C@H]2CCS[C@@H]21)c1ccc2cncnc2c1", "delta_h_relative_to_the_lowest_isomer_listed_kcal_per_mol": 0.0}
{"isomer": "CN(C)c1ccc(Cc2ccccc2)c(S(=O)(=O)CC#N)c1", "delta_h_relative_to_the_lowest_isomer_listed_kcal_per_mol": 42.4}